Conformers of C#CCC(O)(O)[S@@](C)=O (computed, gas phase, atoms numbered as in the SMILES, hydrogens last, ±0.4 kJ/mol)

| conformer | shape | relative energy (kJ/mol) |
| --- | --- | --- |
| 1 | C2-C3-C4-O5 -70°; C3-C4-O5-H13 -175°; C3-C4-O6-H14 -156°; C3-C4-S7-C8 50°; hydrogen bond O6-H···O9 1.90 Å | 0.0 |
| 2 | C2-C3-C4-O5 -176°; C3-C4-O5-H13 141°; C3-C4-O6-H14 146°; C3-C4-S7-C8 104°; hydrogen bond O5-H···O9 1.81 Å | 4.3 |
| 3 | C2-C3-C4-O5 69°; C3-C4-O5-H13 84°; C3-C4-O6-H14 49°; C3-C4-S7-C8 168°; hydrogen bond O5-H···O9 1.97 Å | 4.9 |
| 4 | C2-C3-C4-O5 -73°; C3-C4-O5-H13 -161°; C3-C4-O6-H14 -64°; C3-C4-S7-C8 47°; hydrogen bond O5-H···O9 1.98 Å | 7.9 |